**Computed conformers of CCc1ccc(Sc2ccn[nH]2)cc1 (isolated molecules, atoms numbered as in the SMILES, hydrogens last, ±0.4 kJ/mol)**

conformer: shape | relative energy (kJ/mol)
1: C1-C2-C3-C4 87°; C5-C6-S7-C8 -13°; C6-S7-C8-C9 100° | 0.00
2: C1-C2-C3-C4 98°; C5-C6-S7-C8 12°; C6-S7-C8-C9 -100° | 0.09
3: C1-C2-C3-C4 94°; C5-C6-S7-C8 -5°; C6-S7-C8-C9 94° | 0.10
4: C1-C2-C3-C4 -95°; C5-C6-S7-C8 -171°; C6-S7-C8-C9 -101° | 0.19